## Electron affinities of radicals (calculated, isolated molecules, 298.15 K, machine-learned potential, ±0.5 kcal/mol)

radical	anion	electron affinity (kcal/mol)
[CH2]C(=O)c1nc(CO)co1	[CH2-]C(=O)c1nc(CO)co1	54.5
CC(=O)c1nc(C[O])co1	CC(=O)c1nc(C[O-])co1	56.6